# Conformers, computed (gas phase, atoms numbered as in the SMILES, hydrogens last, ±0.1 kcal/mol)

## N#Cc1ccc(/C=C/OCOC(F)(F)F)cc1

conformer: shape | energy above the lowest (kcal/mol)
1: C5-C6-C7-C8 -156°; C7-C8-O9-C10 10°; C8-O9-C10-O11 -72°; O9-C10-O11-C12 -84°; C10-O11-C12-F13 -61° | 0.00
2: C5-C6-C7-C8 -11°; C7-C8-O9-C10 172°; C8-O9-C10-O11 -67°; O9-C10-O11-C12 -80°; C10-O11-C12-F13 -58° | 0.59
3: C5-C6-C7-C8 168°; C7-C8-O9-C10 -174°; C8-O9-C10-O11 74°; O9-C10-O11-C12 -132°; C10-O11-C12-F13 -179° | 1.46
4: C5-C6-C7-C8 -20°; C7-C8-O9-C10 5°; C8-O9-C10-O11 -76°; O9-C10-O11-C12 163°; C10-O11-C12-F13 176° | 1.48
5: C5-C6-C7-C8 -160°; C7-C8-O9-C10 1°; C8-O9-C10-O11 -180°; O9-C10-O11-C12 -92°; C10-O11-C12-F13 -65° | 2.24

## N#Cc1ccc(C(=O)/C=C/[C@H](O)C2CCC2)cc1

1: C5-C6-C7-O8 16°; C6-C7-C9-C10 -169°; C9-C10-C11-O12 3°; C10-C11-O12-H24 -177°; C10-C11-C13-C14 -67° | 0.00
2: C5-C6-C7-O8 -163°; C6-C7-C9-C10 -169°; C9-C10-C11-O12 4°; C10-C11-O12-H24 174°; C10-C11-C13-C14 66° | 0.36
3: C5-C6-C7-O8 -16°; C6-C7-C9-C10 168°; C9-C10-C11-O12 -3°; C10-C11-O12-H24 -75°; C10-C11-C13-C14 -65° | 0.66
4: C5-C6-C7-O8 -30°; C6-C7-C9-C10 -29°; C9-C10-C11-O12 6°; C10-C11-O12-H24 65°; C10-C11-C13-C14 68° | 1.10
5: C5-C6-C7-O8 -32°; C6-C7-C9-C10 -27°; C9-C10-C11-O12 0°; C10-C11-O12-H24 -178°; C10-C11-C13-C14 -66° | 1.24